## Conformers, computed (gas phase, atoms numbered as in the SMILES, hydrogens last, ±0.4 kJ/mol)

### [N-]=[N+]=NC[C@H]1CO1

{"conformer": "1", "shape": "N2-N3-C4-C5 -79°; N3-C4-C5-C6 -22°", "energy_above_the_lowest_kj_per_mol": 0.0}
{"conformer": "2", "shape": "N2-N3-C4-C5 73°; N3-C4-C5-C6 -145°", "energy_above_the_lowest_kj_per_mol": 1.6}
{"conformer": "3", "shape": "N2-N3-C4-C5 -68°; N3-C4-C5-C6 95°", "energy_above_the_lowest_kj_per_mol": 2.9}
{"conformer": "4", "shape": "N2-N3-C4-C5 176°; N3-C4-C5-C6 96°", "energy_above_the_lowest_kj_per_mol": 5.3}
{"conformer": "5", "shape": "N2-N3-C4-C5 167°; N3-C4-C5-C6 -153°", "energy_above_the_lowest_kj_per_mol": 6.3}

### C/N=C(/CC1CC1)SC

{"conformer": "1", "shape": "N2-C3-C4-C5 -99°; C3-C4-C5-C6 149°; N2-C3-S8-C9 -169°", "energy_above_the_lowest_kj_per_mol": 0.0}
{"conformer": "2", "shape": "N2-C3-C4-C5 -108°; C3-C4-C5-C6 145°; N2-C3-S8-C9 54°", "energy_above_the_lowest_kj_per_mol": 9.8}
{"conformer": "3", "shape": "N2-C3-C4-C5 97°; C3-C4-C5-C6 84°; N2-C3-S8-C9 -63°", "energy_above_the_lowest_kj_per_mol": 11.7}

### C/N=C(\CC1CC1)SC

{"conformer": "1", "shape": "N2-C3-C4-C5 -74°; C3-C4-C5-C6 -152°; N2-C3-S8-C9 1°", "energy_above_the_lowest_kj_per_mol": 0.0}
{"conformer": "2", "shape": "N2-C3-C4-C5 -87°; C3-C4-C5-C6 -87°; N2-C3-S8-C9 3°", "energy_above_the_lowest_kj_per_mol": 1.9}
{"conformer": "3", "shape": "N2-C3-C4-C5 -87°; C3-C4-C5-C6 93°; N2-C3-S8-C9 3°", "energy_above_the_lowest_kj_per_mol": 2.5}
{"conformer": "4", "shape": "N2-C3-C4-C5 83°; C3-C4-C5-C6 48°; N2-C3-S8-C9 -2°", "energy_above_the_lowest_kj_per_mol": 2.8}

### CC(=O)OCOC(=O)Cc1ccccc1

{"conformer": "1", "shape": "C1-C2-O4-C5 170°; C2-O4-C5-O6 -75°; O4-C5-O6-C7 -74°; C5-O6-C7-O8 -17°; O6-C7-C9-C10 -77°", "energy_above_the_lowest_kj_per_mol": 0.0}
{"conformer": "2", "shape": "C1-C2-O4-C5 -177°; C2-O4-C5-O6 82°; O4-C5-O6-C7 84°; C5-O6-C7-O8 1°; O6-C7-C9-C10 -80°", "energy_above_the_lowest_kj_per_mol": 6.1}
{"conformer": "3", "shape": "C1-C2-O4-C5 -178°; C2-O4-C5-O6 82°; O4-C5-O6-C7 83°; C5-O6-C7-O8 2°; O6-C7-C9-C10 178°", "energy_above_the_lowest_kj_per_mol": 8.8}
{"conformer": "4", "shape": "C1-C2-O4-C5 180°; C2-O4-C5-O6 81°; O4-C5-O6-C7 82°; C5-O6-C7-O8 3°; O6-C7-C9-C10 180°", "energy_above_the_lowest_kj_per_mol": 9.0}
{"conformer": "5", "shape": "C1-C2-O4-C5 -179°; C2-O4-C5-O6 77°; O4-C5-O6-C7 180°; C5-O6-C7-O8 -7°; O6-C7-C9-C10 -89°", "energy_above_the_lowest_kj_per_mol": 9.5}

### CS/C=C/[C@H](O)C=O

{"conformer": "1", "shape": "C1-S2-C3-C4 154°; C3-C4-C5-O6 8°; C4-C5-O6-H15 -124°; C4-C5-C7-O8 125°; hydrogen bond O6-H···O8 2.03 Å", "energy_above_the_lowest_kj_per_mol": 0.0}
{"conformer": "2", "shape": "C1-S2-C3-C4 -149°; C3-C4-C5-O6 -130°; C4-C5-O6-H15 -123°; C4-C5-C7-O8 122°; hydrogen bond O6-H···O8 2.04 Å", "energy_above_the_lowest_kj_per_mol": 0.5}
{"conformer": "3", "shape": "C1-S2-C3-C4 152°; C3-C4-C5-O6 106°; C4-C5-O6-H15 -114°; C4-C5-C7-O8 117°; hydrogen bond O6-H···O8 2.07 Å", "energy_above_the_lowest_kj_per_mol": 9.7}
{"conformer": "4", "shape": "C1-S2-C3-C4 168°; C3-C4-C5-O6 -125°; C4-C5-O6-H15 48°; C4-C5-C7-O8 -90°", "energy_above_the_lowest_kj_per_mol": 14.4}

### CS/C=C\[C@H](O)C=O

{"conformer": "1", "shape": "C1-S2-C3-C4 153°; C3-C4-C5-O6 -148°; C4-C5-O6-H15 -124°; C4-C5-C7-O8 122°; hydrogen bond O6-H···O8 2.04 Å", "energy_above_the_lowest_kj_per_mol": 0.0}
{"conformer": "2", "shape": "C1-S2-C3-C4 164°; C3-C4-C5-O6 40°; C4-C5-O6-H15 -122°; C4-C5-C7-O8 124°; hydrogen bond O6-H···O8 2.03 Å", "energy_above_the_lowest_kj_per_mol": 10.5}